Conformers, computed (gas phase, atoms numbered as in the SMILES, hydrogens last, ±0.1 kcal/mol):

N#C/C=C/Cc1ccc(N)cc1

| conformer | shape | relative energy (kcal/mol) |
| --- | --- | --- |
| 1 | C3-C4-C5-C6 0°; C4-C5-C6-C7 -89°; C8-C9-N10-H19 27° | 0.00 |
| 2 | C3-C4-C5-C6 0°; C4-C5-C6-C7 85°; C8-C9-N10-H19 26° | 0.05 |
| 3 | C3-C4-C5-C6 121°; C4-C5-C6-C7 -63°; C8-C9-N10-H19 157° | 0.71 |
| 4 | C3-C4-C5-C6 119°; C4-C5-C6-C7 118°; C8-C9-N10-H19 26° | 0.76 |
| 5 | C3-C4-C5-C6 120°; C4-C5-C6-C7 -81°; C8-C9-N10-H19 26° | 0.83 |

CC(=O)Nc1ccc2ccc(S(C)(=O)=O)nc2c1

| conformer | shape | relative energy (kcal/mol) |
| --- | --- | --- |
| 1 | C1-C2-N4-C5 177°; C2-N4-C5-C6 1°; C10-C11-S12-C13 140° | 0.00 |
| 2 | C1-C2-N4-C5 178°; C2-N4-C5-C6 0°; C10-C11-S12-C13 -142° | 0.00 |
| 3 | C1-C2-N4-C5 179°; C2-N4-C5-C6 6°; C10-C11-S12-C13 -140° | 0.04 |
| 4 | C1-C2-N4-C5 -177°; C2-N4-C5-C6 179°; C10-C11-S12-C13 -148° | 0.17 |
| 5 | C1-C2-N4-C5 -178°; C2-N4-C5-C6 179°; C10-C11-S12-C13 -179° | 0.27 |

NC[C@H]1C[C@H](/C=N\O)[C@H](NC(=O)Nc2ccccn2)[C@H](/C=N\O)C1

| conformer | shape | relative energy (kcal/mol) |
| --- | --- | --- |
| 1 | H25-N1-C2-C3 76°; N1-C2-C3-C4 -178°; C4-C5-C6-N7 79°; C6-N7-O8-H34 178°; C5-C9-N10-C11 115°; C2 on C3 axial; C6 on C5 equatorial; N10 on C9 axial; C21 on C20 equatorial; hydrogen bond N10-H···N19 1.88 Å | 0.00 |
| 2 | H25-N1-C2-C3 70°; N1-C2-C3-C4 62°; C4-C5-C6-N7 159°; C6-N7-O8-H34 179°; C5-C9-N10-C11 128°; C2 on C3 axial; C6 on C5 equatorial; N10 on C9 axial; C21 on C20 equatorial | 4.87 |
| 3 | H25-N1-C2-C3 -73°; N1-C2-C3-C4 64°; C4-C5-C6-N7 78°; C6-N7-O8-H34 178°; C5-C9-N10-C11 155°; C2 on C3 equatorial; C6 on C5 axial; N10 on C9 equatorial; C21 on C20 axial | 5.09 |
| 4 | H25-N1-C2-C3 59°; N1-C2-C3-C4 59°; C4-C5-C6-N7 34°; C6-N7-O8-H34 177°; C5-C9-N10-C11 78°; C2 on C3 equatorial; C6 on C5 axial; N10 on C9 equatorial; C21 on C20 axial; hydrogen bond N10-H···O23 2.01 Å | 5.40 |
| 5 | H25-N1-C2-C3 177°; N1-C2-C3-C4 176°; C4-C5-C6-N7 154°; C6-N7-O8-H34 176°; C5-C9-N10-C11 116°; C2 on C3 axial; C6 on C5 equatorial; N10 on C9 axial; C21 on C20 equatorial; hydrogen bond N10-H···O23 2.14 Å | 6.51 |

NC[C@H]1C[C@@H](/C=N\O)[C@H](NC(=O)Nc2ccccn2)[C@H](/C=N/O)C1

| conformer | shape | relative energy (kcal/mol) |
| --- | --- | --- |
| 1 | H25-N1-C2-C3 60°; N1-C2-C3-C4 -62°; C4-C5-C6-N7 -136°; C6-N7-O8-H34 -179°; C5-C9-N10-C11 156°; C2 on C3 equatorial; C6 on C5 equatorial; N10 on C9 equatorial; C21 on C20 axial; hydrogen bond N10-H···N19 1.93 Å | 0.00 |
| 2 | H25-N1-C2-C3 -172°; N1-C2-C3-C4 62°; C4-C5-C6-N7 -143°; C6-N7-O8-H34 176°; C5-C9-N10-C11 160°; C2 on C3 equatorial; C6 on C5 equatorial; N10 on C9 equatorial; C21 on C20 axial | 0.96 |
| 3 | H25-N1-C2-C3 -63°; N1-C2-C3-C4 176°; C4-C5-C6-N7 -86°; C6-N7-O8-H34 -179°; C5-C9-N10-C11 102°; C2 on C3 equatorial; C6 on C5 equatorial; N10 on C9 equatorial; C21 on C20 axial | 3.41 |
| 4 | H25-N1-C2-C3 -175°; N1-C2-C3-C4 173°; C4-C5-C6-N7 -81°; C6-N7-O8-H34 -176°; C5-C9-N10-C11 -41°; C2 on C3 equatorial; C6 on C5 equatorial; N10 on C9 equatorial; C21 on C20 axial; hydrogen bond N10-H···N19 1.89 Å | 4.24 |

C=CCCC(Cc1ccccc1)(OC)OC

| conformer | shape | relative energy (kcal/mol) |
| --- | --- | --- |
| 1 | C1-C2-C3-C4 -119°; C2-C3-C4-C5 176°; C3-C4-C5-C6 60°; C4-C5-C6-C7 49°; C5-C6-C7-C8 -127° | 0.00 |
| 2 | C1-C2-C3-C4 116°; C2-C3-C4-C5 175°; C3-C4-C5-C6 58°; C4-C5-C6-C7 47°; C5-C6-C7-C8 -118° | 0.29 |
| 3 | C1-C2-C3-C4 117°; C2-C3-C4-C5 179°; C3-C4-C5-C6 -60°; C4-C5-C6-C7 -48°; C5-C6-C7-C8 115° | 0.35 |
| 4 | C1-C2-C3-C4 131°; C2-C3-C4-C5 -80°; C3-C4-C5-C6 66°; C4-C5-C6-C7 53°; C5-C6-C7-C8 40° | 1.04 |
| 5 | C1-C2-C3-C4 -133°; C2-C3-C4-C5 58°; C3-C4-C5-C6 49°; C4-C5-C6-C7 49°; C5-C6-C7-C8 -123° | 1.58 |

COC(=O)CNC(=O)c1cccc(N(C)C)c1

| conformer | shape | relative energy (kcal/mol) |
| --- | --- | --- |
| 1 | C1-O2-C3-O4 0°; O2-C3-C5-N6 177°; C3-C5-N6-C7 173°; C5-N6-C7-O8 2°; N6-C7-C9-C10 -18° | 0.00 |
| 2 | C1-O2-C3-O4 0°; O2-C3-C5-N6 176°; C3-C5-N6-C7 175°; C5-N6-C7-O8 3°; N6-C7-C9-C10 160° | 0.66 |
| 3 | C1-O2-C3-O4 0°; O2-C3-C5-N6 169°; C3-C5-N6-C7 -79°; C5-N6-C7-O8 -11°; N6-C7-C9-C10 17° | 1.09 |